Calculated enthalpies of homolysis (isolated molecules, 298.15 K, ±0.02 eV)

**C1CC2CNOC2C1**

| bond | radicals formed | enthalpy of homolysis (eV) |
| --- | --- | --- |
| C-H | C1C[C]2CNOC2C1 + hydrogen atom, [H] | 4.386 |
| C-H | [CH]1CCC2CNOC12 + hydrogen atom, [H] | 4.331 |
| C-H | [CH]1CC2CNOC2C1 + hydrogen atom, [H] | 4.319 |
| C-H | [CH]1CCC2ONCC12 + hydrogen atom, [H] | 4.279 |
| C-H | C1C[C]2ONCC2C1 + hydrogen atom, [H] | 4.208 |
| C-H | [CH]1NOC2CCCC12 + hydrogen atom, [H] | 4.155 |
| N-H | C1CC2C[N]OC2C1 + hydrogen atom, [H] | 3.504 |

**C1CC2COC2C1**

| bond | radicals formed | enthalpy of homolysis (eV) |
| --- | --- | --- |
| C-H | C1C[C]2COC2C1 + hydrogen atom, [H] | 4.554 |
| C-H | C1C[C]2OCC2C1 + hydrogen atom, [H] | 4.350 |
| C-H | [CH]1CCC2COC12 + hydrogen atom, [H] | 4.327 |
| C-H | [CH]1CC2COC2C1 + hydrogen atom, [H] | 4.315 |
| C-H | [CH]1CCC2OCC12 + hydrogen atom, [H] | 4.271 |
| C-H | [CH]1OC2CCCC12 + hydrogen atom, [H] | 4.129 |